Computed reaction enthalpies from bond strengths (gas phase, 298.15 K, bond dissociation enthalpies in kcal/mol, from a machine-learned potential, ±0.5 kcal/mol):

C=CCC(CN)C(=C)C + ammonia (N) -> methylamine (CN) + C=CCC(C=C)CN
Broken: C-C in C=CCC(CN)C(=C)C 99.2, N-H in ammonia (N) 107.2
Formed: C-N in methylamine (CN) 84.2, C-H in C=CCC(C=C)CN 107.3
ΔH = 206.4 - 191.5 = 14.9 kcal/mol

CS(=O)(=O)CN=CCCl + hydrogen chloride (Cl) -> CS(=O)(=O)CCl + N=CCCl
Broken: C-N in CS(=O)(=O)CN=CCCl 78.6, Cl-H in hydrogen chloride (Cl) 103.0
Formed: C-Cl in CS(=O)(=O)CCl 82.4, N-H in N=CCCl 91.5
ΔH = 181.6 - 173.9 = 7.7 kcal/mol